Computed vibrations of OB(O)OCc1cccs1, C5H7BO3S (isolated molecules, harmonic):

Frequencies (harmonic, cm-1): 29, 50, 62, 168, 194, 310, 333, 424, 483, 492, 539, 544, 571, 640, 676, 706, 716, 764, 822, 858, 874, 920, 994, 1004, 1034, 1065, 1098, 1109, 1208, 1259, 1316, 1380, 1401, 1440, 1469, 1480, 1520, 1580, 3070, 3123, 3213, 3227, 3253, 3886, 3887
Zero-point energy: 78.9 kcal/mol
Entropy at 298.15 K (vibrations below 60 cm^-1 counted as 60): 412.5 J/(mol K)
Rotational constants (GHz): 2.370, 0.663, 0.602